## Computed conformers (gas phase, atoms numbered as in the SMILES, hydrogens last, ±0.4 kJ/mol)

### NNCc1cnno1

conformer  shape                                                relative energy (kJ/mol)
1          H9-N1-N2-C3 -88°; N1-N2-C3-C4 61°; N2-C3-C4-C5 -97°  0.0
2          H9-N1-N2-C3 35°; N1-N2-C3-C4 -58°; N2-C3-C4-C5 107°  2.0
3          H9-N1-N2-C3 -153°; N1-N2-C3-C4 77°; N2-C3-C4-C5 14°  4.5
4          H9-N1-N2-C3 85°; N1-N2-C3-C4 179°; N2-C3-C4-C5 18°   4.7
5          H9-N1-N2-C3 86°; N1-N2-C3-C4 -72°; N2-C3-C4-C5 115°  6.7

### NNCc1nc(S)ncc1O

conformer  shape                                                                                             relative energy (kJ/mol)
1          H12-N1-N2-C3 -30°; N1-N2-C3-C4 -72°; N2-C3-C4-N5 146°; N5-C6-S7-H17 1°; C9-C10-O11-H19 -168°      0.0
2          H12-N1-N2-C3 -34°; N1-N2-C3-C4 -176°; N2-C3-C4-N5 -141°; N5-C6-S7-H17 -180°; C9-C10-O11-H19 164°  4.6
3          H12-N1-N2-C3 84°; N1-N2-C3-C4 85°; N2-C3-C4-N5 113°; N5-C6-S7-H17 179°; C9-C10-O11-H19 -159°      6.1
4          H12-N1-N2-C3 81°; N1-N2-C3-C4 174°; N2-C3-C4-N5 137°; N5-C6-S7-H17 -180°; C9-C10-O11-H19 -162°    6.2
5          H12-N1-N2-C3 82°; N1-N2-C3-C4 174°; N2-C3-C4-N5 137°; N5-C6-S7-H17 1°; C9-C10-O11-H19 -162°       7.0

### NNCc1nnc[nH]1

conformer  shape                                                 relative energy (kJ/mol)
1          H9-N1-N2-C3 -84°; N1-N2-C3-C4 74°; N2-C3-C4-N5 -142°  0.0
2          H9-N1-N2-C3 -162°; N1-N2-C3-C4 73°; N2-C3-C4-N5 134°  0.4
3          H9-N1-N2-C3 -98°; N1-N2-C3-C4 57°; N2-C3-C4-N5 106°   1.5
4          H9-N1-N2-C3 33°; N1-N2-C3-C4 179°; N2-C3-C4-N5 143°   4.4
5          H9-N1-N2-C3 -86°; N1-N2-C3-C4 -60°; N2-C3-C4-N5 76°   7.4

### NNCc1oncc1C#Cc1cnccc1OC(F)(F)F

conformer  shape                                                                                            relative energy (kJ/mol)
1          H22-N1-N2-C3 -89°; N1-N2-C3-C4 58°; N2-C3-C4-O5 60°; C15-C16-O17-C18 -1°; C16-O17-C18-F19 -180°  0.0
2          H22-N1-N2-C3 -87°; N1-N2-C3-C4 62°; N2-C3-C4-O5 78°; C15-C16-O17-C18 81°; C16-O17-C18-F19 55°    2.5
3          H22-N1-N2-C3 33°; N1-N2-C3-C4 -62°; N2-C3-C4-O5 82°; C15-C16-O17-C18 80°; C16-O17-C18-F19 55°    3.6
4          H22-N1-N2-C3 83°; N1-N2-C3-C4 59°; N2-C3-C4-O5 79°; C15-C16-O17-C18 81°; C16-O17-C18-F19 54°     4.3
5          H22-N1-N2-C3 33°; N1-N2-C3-C4 -176°; N2-C3-C4-O5 122°; C15-C16-O17-C18 0°; C16-O17-C18-F19 61°   8.8

### NNCn1nnc(Sc2cn[nH]c2)n1

conformer  shape                                                                                    relative energy (kJ/mol)
1          H15-N1-N2-C3 -33°; N1-N2-C3-N4 59°; N2-C3-N4-N5 -99°; N6-C7-S8-C9 10°; C7-S8-C9-C10 92°  0.0
2          H15-N1-N2-C3 33°; N1-N2-C3-N4 -59°; N2-C3-N4-N5 98°; N6-C7-S8-C9 17°; C7-S8-C9-C10 95°   0.2
3          H15-N1-N2-C3 153°; N1-N2-C3-N4 61°; N2-C3-N4-N5 25°; N6-C7-S8-C9 -9°; C7-S8-C9-C10 -93°  1.0
4          H15-N1-N2-C3 33°; N1-N2-C3-N4 -60°; N2-C3-N4-N5 97°; N6-C7-S8-C9 99°; C7-S8-C9-C10 87°   5.6

### NNc1[nH]cc(CC[C@]2(O)CC[C@@H](C(F)F)CC2)c1N

conformer  shape                                                                                                                                                   relative energy (kJ/mol)
1          H21-N1-N2-C3 137°; N1-N2-C3-N4 35°; C5-C6-C7-C8 88°; C6-C7-C8-C9 78°; C7-C8-C9-O10 -64°; C8 on C9 equatorial; O10 on C9 axial; C14 on C13 equatorial    0.0
2          H21-N1-N2-C3 24°; N1-N2-C3-N4 103°; C5-C6-C7-C8 68°; C6-C7-C8-C9 66°; C7-C8-C9-O10 167°; C8 on C9 equatorial; O10 on C9 axial; C14 on C13 equatorial    4.6
3          H21-N1-N2-C3 -90°; N1-N2-C3-N4 77°; C5-C6-C7-C8 100°; C6-C7-C8-C9 171°; C7-C8-C9-O10 -60°; C8 on C9 equatorial; O10 on C9 axial; C14 on C13 equatorial  4.8
4          H21-N1-N2-C3 86°; N1-N2-C3-N4 74°; C5-C6-C7-C8 2°; C6-C7-C8-C9 173°; C7-C8-C9-O10 -59°; C8 on C9 equatorial; O10 on C9 axial; C14 on C13 equatorial     5.2
5          H21-N1-N2-C3 22°; N1-N2-C3-N4 100°; C5-C6-C7-C8 121°; C6-C7-C8-C9 -87°; C7-C8-C9-O10 -58°; C8 on C9 equatorial; O10 on C9 axial; C14 on C13 equatorial  7.6